# Reaction enthalpies from bond strengths, calculated (isolated molecules, 298.15 K, bond dissociation enthalpies in kJ/mol, ±2 kJ/mol)

C=C(C)C(C)CN + bromine (BrBr) → C=C(C)Br + CC(Br)CN
Broken: C-C in C=C(C)C(C)CN 407.7, Br-Br in bromine (BrBr) 192.5
Formed: C-Br in C=C(C)Br 330.6, C-Br in CC(Br)CN 304.7
ΔH = 600.2 - 635.3 = -35.1 kJ/mol

C=CCC(C)CN + hydrogen bromide (Br) → NBr + C=CCC(C)C
Broken: N-C in C=CCC(C)CN 358.9, Br-H in hydrogen bromide (Br) 364.7
Formed: N-Br in NBr 217.8, C-H in C=CCC(C)C 425.8
ΔH = 723.6 - 643.6 = 80.0 kJ/mol

C=CCC(CN)COC(C)=O + chlorine (ClCl) → NCl + C=CCC(CCl)COC(C)=O
Broken: N-C in C=CCC(CN)COC(C)=O 366.7, Cl-Cl in chlorine (ClCl) 242.0
Formed: N-Cl in NCl 256.4, C-Cl in C=CCC(CCl)COC(C)=O 358.3
ΔH = 608.7 - 614.7 = -6.0 kJ/mol

C=CCC(CN)NC(C)=O + chlorine (ClCl) → C=CC(Cl)C(CN)NC(C)=O + hydrogen chloride (Cl)
Broken: C-H in C=CCC(CN)NC(C)=O 363.1, Cl-Cl in chlorine (ClCl) 242.0
Formed: C-Cl in C=CC(Cl)C(CN)NC(C)=O 293.2, H-Cl in hydrogen chloride (Cl) 431.1
ΔH = 605.1 - 724.3 = -119.2 kJ/mol

C=CCC(CN)OC + hydrogen peroxide (OO) → vinyl alcohol (C=CO) + COC(CN)CO
Broken: C-C in C=CCC(CN)OC 418.6, O-O in hydrogen peroxide (OO) 209.5
Formed: C-O in vinyl alcohol (C=CO) 458.8, C-O in COC(CN)CO 395.7
ΔH = 628.1 - 854.5 = -226.4 kJ/mol